Calculated electron affinities of radicals (gas phase, 298.15 K, machine-learned potential, ±0.4 kcal/mol):

| radical | anion | electron affinity (kcal/mol) |
| --- | --- | --- |
| COc1ccc2ccc(C[NH])cc2n1 | COc1ccc2ccc(C[NH-])cc2n1 | 28.6 |
| [O]N=CB(O)O | [O-]N=CB(O)O | 52.2 |
| [O]B(O)C=NO | [O-]B(O)C=NO | 91.2 |